Vibrations (computed, gas phase, harmonic):

COc1ccc([C@@H]2NC(=O)[C@@H]2OC(C)=O)cc1, C12H13NO4

Vibrational wavenumbers, cm⁻¹: 25, 33, 45, 68, 79, 100, 107, 136, 180, 186, 228, 256, 270, 333, 346, 378, 417, 423, 459, 494, 526, 572, 585, 603, 643, 672, 688, 738, 753, 820, 825, 835, 861, 912, 941, 952, 982, 988, 1006, 1031, 1034, 1072, 1082, 1131, 1155, 1181, 1183, 1191, 1197, 1213, 1240, 1270, 1287, 1290, 1322, 1338, 1369, 1387, 1397, 1413, 1459, 1480, 1480, 1486, 1507, 1518, 1557, 1631, 1664, 1804, 1865, 3023, 3061, 3080, 3092, 3121, 3140, 3160, 3181, 3182, 3187, 3207, 3222, 3621
Zero-point energy: 148.6 kcal/mol
Entropy at 298.15 K (vibrations below 60 cm^-1 counted as 60): 538.4 J/(mol K)
Rotational constants (GHz): 0.819, 0.306, 0.264

COc1ccc([C@@H]2NC(=O)[C@H]2OC(C)=O)cc1, C12H13NO4

Vibrational wavenumbers, cm⁻¹: 23, 38, 46, 53, 67, 90, 94, 132, 174, 195, 233, 262, 282, 302, 330, 360, 410, 428, 468, 491, 518, 559, 577, 609, 637, 654, 702, 735, 754, 798, 826, 842, 874, 916, 952, 974, 978, 997, 1019, 1030, 1043, 1074, 1083, 1132, 1134, 1183, 1187, 1192, 1196, 1213, 1231, 1268, 1278, 1290, 1329, 1339, 1362, 1383, 1400, 1416, 1458, 1480, 1480, 1487, 1507, 1518, 1557, 1632, 1666, 1803, 1866, 3022, 3068, 3069, 3091, 3116, 3143, 3159, 3182, 3185, 3186, 3209, 3220, 3623
Zero-point energy: 148.5 kcal/mol
Entropy at 298.15 K (vibrations below 60 cm^-1 counted as 60): 545.2 J/(mol K)
Rotational constants (GHz): 0.844, 0.251, 0.206

COc1ccc([C@@H]2NC(=O)[C@H]2[S@@](C)=O)cc1, C11H13NO3S

Vibrational wavenumbers, cm⁻¹: 26, 42, 49, 74, 97, 141, 150, 178, 192, 217, 240, 259, 282, 343, 358, 375, 382, 425, 438, 476, 518, 563, 587, 612, 643, 697, 725, 746, 788, 821, 827, 847, 866, 927, 952, 962, 983, 989, 997, 1029, 1045, 1081, 1113, 1129, 1145, 1171, 1183, 1194, 1214, 1217, 1242, 1277, 1287, 1324, 1338, 1340, 1388, 1396, 1457, 1459, 1471, 1480, 1507, 1517, 1557, 1632, 1666, 1850, 3024, 3044, 3069, 3093, 3113, 3149, 3161, 3167, 3174, 3179, 3207, 3222, 3615
Zero-point energy: 142.6 kcal/mol
Entropy at 298.15 K (vibrations below 60 cm^-1 counted as 60): 527.1 J/(mol K)
Rotational constants (GHz): 1.178, 0.213, 0.198

COc1ccc([C@@H]2NC(=O)[C@H]2[S@](C)=O)cc1, C11H13NO3S

Vibrational wavenumbers, cm⁻¹: 13, 38, 46, 72, 94, 116, 163, 180, 196, 235, 248, 256, 285, 295, 355, 364, 404, 421, 428, 468, 518, 556, 589, 610, 643, 700, 734, 740, 787, 827, 845, 848, 890, 932, 957, 964, 979, 982, 997, 1030, 1051, 1081, 1112, 1130, 1150, 1168, 1183, 1196, 1213, 1215, 1242, 1276, 1291, 1323, 1336, 1338, 1386, 1397, 1459, 1460, 1472, 1480, 1508, 1517, 1558, 1631, 1666, 1847, 3024, 3037, 3058, 3093, 3108, 3145, 3158, 3161, 3177, 3185, 3208, 3223, 3618
Zero-point energy: 142.5 kcal/mol
Entropy at 298.15 K (vibrations below 60 cm^-1 counted as 60): 528.8 J/(mol K)
Rotational constants (GHz): 1.000, 0.231, 0.202

CP(C)[C@@H]1C(=O)N[C@H]1Br, C5H9BrNOP

Vibrational wavenumbers, cm⁻¹: 48, 59, 96, 129, 182, 190, 216, 227, 263, 295, 303, 416, 519, 603, 654, 693, 735, 776, 820, 834, 884, 938, 951, 972, 1006, 1058, 1136, 1162, 1197, 1255, 1301, 1320, 1335, 1383, 1465, 1467, 1476, 1480, 1862, 3026, 3030, 3090, 3117, 3118, 3124, 3133, 3137, 3623
Zero-point energy: 85.9 kcal/mol
Entropy at 298.15 K (vibrations below 60 cm^-1 counted as 60): 442.9 J/(mol K)
Rotational constants (GHz): 1.439, 0.591, 0.454

CP(C)[C@@H]1C(=O)N[C@@H]1C(F)(F)F, C6H9F3NOP

Vibrational wavenumbers, cm⁻¹: 52, 70, 78, 115, 142, 164, 204, 227, 232, 247, 286, 303, 360, 393, 468, 502, 532, 580, 630, 673, 692, 722, 750, 806, 836, 859, 918, 924, 969, 980, 1029, 1066, 1147, 1167, 1176, 1214, 1219, 1289, 1319, 1333, 1338, 1381, 1442, 1468, 1477, 1481, 1489, 1856, 3032, 3040, 3073, 3095, 3123, 3125, 3127, 3154, 3617
Zero-point energy: 95.8 kcal/mol
Entropy at 298.15 K (vibrations below 60 cm^-1 counted as 60): 469.0 J/(mol K)
Rotational constants (GHz): 1.230, 0.645, 0.524